Tautomers (computed, isolated molecules, 298.15 K, ±0.4 kcal/mol)

{"tautomer_a": "O=C1C=CC=NC1=CO", "tautomer_b": "O=Cc1ncccc1O", "delta_h_a_to_b_kcal_per_mol": -18.6, "delta_g_a_to_b_kcal_per_mol": -18.0, "b_at_equilibrium": ">99"}
{"tautomer_a": "O=CC1=NC=CCC1=O", "tautomer_b": "O=Cc1ncccc1O", "delta_h_a_to_b_kcal_per_mol": -33.2, "delta_g_a_to_b_kcal_per_mol": -31.6, "b_at_equilibrium": ">99"}
{"tautomer_a": "O=CC1N=CC=CC1=O", "tautomer_b": "O=Cc1ncccc1O", "delta_h_a_to_b_kcal_per_mol": -30.9, "delta_g_a_to_b_kcal_per_mol": -29.5, "b_at_equilibrium": ">99"}
{"tautomer_a": "O=CC1N=CC=CC1=S", "tautomer_b": "O=Cc1ncccc1S", "delta_h_a_to_b_kcal_per_mol": -31.4, "delta_g_a_to_b_kcal_per_mol": -30.5, "b_at_equilibrium": ">99"}
{"tautomer_a": "OC=C1N=CC=CC1=S", "tautomer_b": "O=Cc1ncccc1S", "delta_h_a_to_b_kcal_per_mol": -9.3, "delta_g_a_to_b_kcal_per_mol": -10.1, "b_at_equilibrium": ">99"}
{"tautomer_a": "O=CC1=NC=CCC1=S", "tautomer_b": "O=Cc1ncccc1S", "delta_h_a_to_b_kcal_per_mol": -34.0, "delta_g_a_to_b_kcal_per_mol": -33.3, "b_at_equilibrium": ">99"}
{"tautomer_a": "2-pyridone, O=c1cccc[nH]1", "tautomer_b": "2-hydroxypyridine, Oc1ccccn1", "delta_h_a_to_b_kcal_per_mol": -0.8, "delta_g_a_to_b_kcal_per_mol": -0.7, "b_at_equilibrium": 75}